# Geometry (calculated, isolated molecules, Å, at the energy minimum)

34
C12H21N
C -2.32 1.23 0.09
H 2.41 -1.70 2.38
N -0.29 -0.70 -2.61
H 1.77 -0.15 -2.24
H 2.88 -0.37 0.39
H 0.91 -0.85 2.66
H -0.82 2.75 -0.33
H 0.44 -3.01 1.56
H -2.60 -0.55 -1.15
H -3.23 1.83 0.02
C 0.29 -0.32 -0.62
H 1.40 -1.86 -1.88
C 0.03 1.44 1.18
H -1.03 -1.14 0.89
H 1.56 -2.63 0.27
H -0.75 -2.20 -0.49
H 0.62 2.20 1.72
C 0.85 -2.18 0.97
C -0.70 0.31 -1.61
H -0.30 1.29 -1.88
C 2.11 -0.01 1.08
H 2.60 0.71 1.74
H 1.48 1.42 -0.39
C -0.27 -1.49 0.19
C -2.15 0.45 -1.23
H -2.50 0.52 0.91
C 1.01 0.68 0.27
C -1.16 2.14 0.51
H -1.56 2.85 1.24
H -0.21 -0.35 -3.56
H -0.36 0.77 1.95
H -2.68 0.96 -2.04
C 1.58 -1.20 1.88
C 1.00 -0.85 -1.89

Structure: C1CC[C@@H]2NC[C@]23CCCC[C@@H]3C1

20
C7H10N2S
H 0.07 -0.37 2.23
N 0.72 -0.80 1.59
C 1.18 -0.25 -2.00
H 1.95 -1.32 3.17
H -4.13 1.92 -0.04
N -0.64 0.20 0.04
C 1.49 -0.65 -0.70
H 2.77 -0.38 1.91
H -2.54 1.99 0.77
H 1.90 -0.42 -2.79
H 2.42 -1.13 -0.47
C -0.02 0.37 -2.27
H -0.29 0.70 -3.27
C -0.90 0.57 -1.20
H 2.37 -2.09 1.64
C 2.02 -1.16 2.09
S -2.43 1.36 -1.55
C -3.17 1.42 0.09
H -3.32 0.42 0.48
C 0.53 -0.41 0.29

Structure: CNc1cccc(SC)n1

13
C5H5NO2
H 2.82 -0.13 0.19
C -2.50 0.98 0.53
H -3.34 0.34 0.84
O -1.25 -1.07 0.46
H 2.38 -0.37 -1.50
C -0.00 0.68 -0.09
C 2.19 -0.71 -0.48
N 0.02 -1.56 0.19
O -2.61 2.17 0.39
C -1.24 0.27 0.29
H 2.46 -1.76 -0.40
C 0.76 -0.52 -0.13
H 0.31 1.69 -0.30

Structure: Cc1cc(C=O)on1

18
C4H11NO2
H 2.74 -1.08 0.94
H 0.10 -1.23 0.62
H 3.44 0.26 0.35
N 2.56 -0.13 0.65
H 1.72 -0.86 -1.19
O 0.03 0.75 1.20
C 0.18 -0.23 0.18
H -2.39 -1.02 0.40
O -2.64 1.04 0.51
C -2.31 -0.12 -0.23
H -1.89 1.22 1.09
C 1.57 -0.09 -0.43
H -0.81 0.91 -1.35
H -3.06 -0.20 -1.01
H 1.63 0.89 -0.92
H -0.82 -0.84 -1.59
C -0.92 -0.05 -0.84
H 0.89 0.79 1.64

Structure: NC[C@@H](O)CCO

35
C16H13N5O
N 2.90 -1.70 3.01
H -1.46 -3.29 1.55
C 0.44 -2.29 1.78
H -2.65 0.46 -4.21
H -1.71 2.98 1.92
H -2.08 -2.07 -0.50
N -0.61 -0.26 -1.76
C 0.85 -2.95 2.96
C 0.54 2.22 -0.45
H 2.40 -3.12 4.42
H 0.13 0.28 -2.19
H 0.31 3.06 -2.42
C -0.79 -2.55 1.13
H -2.15 1.81 -3.19
C -1.14 -1.88 -0.01
C -0.11 2.98 -1.43
H 2.90 -0.05 -0.76
O -2.86 -0.62 -1.89
C -1.88 0.81 -3.53
C 1.31 -1.33 1.22
H 0.21 -3.69 3.41
C 0.94 -0.62 0.04
H 0.42 1.69 1.64
C 1.91 0.34 -0.53
C 2.06 -2.63 3.52
N 1.74 1.58 -0.79
N -1.25 3.63 -1.23
H -0.92 0.85 -4.04
C -0.03 2.22 0.81
C -1.21 2.94 0.96
N -1.81 3.61 -0.02
C -0.27 -0.90 -0.57
C 2.53 -1.08 1.91
C -1.86 -0.10 -2.33
H 3.21 -0.33 1.54

Structure: CC(=O)Nc1ccc2ccncc2c1/C=N\c1ccnnc1

22
C9H11NS
H -2.34 1.18 -1.59
C 0.99 -0.35 -0.57
H 1.40 -0.74 -1.49
H 1.80 0.61 2.56
C -2.37 0.53 0.52
C 1.20 0.39 1.68
C -3.02 1.02 -0.76
H 3.36 -1.92 -1.26
H -2.80 0.88 1.44
C -0.16 0.60 1.69
C 3.88 -0.98 -1.09
H -3.83 1.72 -0.66
H -4.19 -0.67 0.08
H 3.61 -0.26 -1.86
N -0.33 -0.15 -0.57
H 4.95 -1.16 -1.13
H -0.66 0.98 2.57
H -2.70 -1.16 -0.87
C -0.91 0.31 0.54
C 1.81 -0.10 0.53
S 3.55 -0.35 0.56
C -3.23 -0.39 -0.32

Structure: CSc1ccc(C2CC2)nc1